# Enthalpies of isomers of C5H10BNO2 (calculated, gas phase, 298.15 K, machine-learned potential, ±0.018 eV)

isomer	relative enthalpy (eV)
C=C(C)CC(=N)B(O)O	0.393
CN(C)C=C=CB(O)O	1.502
C=CCN/C=C\B(O)O	0.638
C=CN[C@H](C=C)B(O)O	0.894
C=CCC(=N)CB(O)O	0.201
C=C(C)C(=N)CB(O)O	0.000
CN(C)C#CCB(O)O	1.723
C#CCC[C@H](N)B(O)O	1.332